Calculated positions (Å), molecules relaxed and distorted. Atoms in the order of the SMILES, hydrogens last

**C=CO[C@@H](/C=C\COC)COC**

Relaxed:
C1: at (-1.264, 3.728, -2.099)
C2: at (-1.040, 2.575, -1.477)
O3: at (-0.147, 2.467, -0.455)
C4: at (0.071, 1.134, -0.001)
C5: at (0.769, 0.324, -1.050)
C6: at (0.660, -0.993, -1.228)
C7: at (-0.167, -1.923, -0.407)
O8: at (-0.833, -2.809, -1.286)
C9: at (-1.581, -3.766, -0.574)
C10: at (0.894, 1.276, 1.266)
O11: at (0.972, 0.005, 1.865)
C12: at (1.754, 0.033, 3.037)
H13: at (-0.728, 4.625, -1.828)
H14: at (-1.998, 3.768, -2.885)
H15: at (-1.561, 1.660, -1.741)
H16: at (-0.888, 0.682, 0.269)
H17: at (1.436, 0.895, -1.687)
H18: at (1.230, -1.468, -2.017)
H19: at (-0.890, -1.388, 0.217)
H20: at (0.481, -2.489, 0.274)
H21: at (-2.341, -3.288, 0.052)
H22: at (-2.069, -4.406, -1.304)
H23: at (-0.936, -4.376, 0.066)
H24: at (1.894, 1.654, 1.020)
H25: at (0.408, 1.995, 1.933)
H26: at (1.769, -0.975, 3.440)
H27: at (2.778, 0.350, 2.818)
H28: at (1.327, 0.712, 3.780)

1.114 eV higher:
C1: at (-1.262, 3.741, -2.149)
C2: at (-1.023, 2.608, -1.466)
O3: at (-0.165, 2.470, -0.389)
C4: at (0.050, 1.176, -0.005)
C5: at (0.687, 0.342, -1.039)
C6: at (0.711, -0.948, -1.215)
C7: at (-0.196, -1.928, -0.432)
O8: at (-0.764, -2.814, -1.285)
C9: at (-1.558, -3.729, -0.586)
C10: at (0.914, 1.279, 1.254)
O11: at (0.935, 0.011, 1.846)
C12: at (1.738, 0.039, 3.053)
H13: at (-0.678, 4.600, -1.803)
H14: at (-1.969, 3.802, -2.880)
H15: at (-1.555, 1.708, -1.707)
H16: at (-0.905, 0.676, 0.232)
H17: at (1.433, 0.821, -1.774)
H18: at (1.205, -1.529, -2.025)
H19: at (-0.873, -1.395, 0.204)
H20: at (0.517, -2.492, 0.277)
H21: at (-2.370, -3.336, 0.097)
H22: at (-2.157, -4.418, -1.277)
H23: at (-0.989, -4.368, 0.034)
H24: at (1.967, 1.579, 1.075)
H25: at (0.446, 1.936, 1.950)
H26: at (1.774, -1.018, 3.428)
H27: at (2.807, 0.339, 2.843)
H28: at (1.340, 0.716, 3.758)

**O=C(CCCl)/N=C\C1CCC1**

Relaxed:
O1: at (1.123, -0.395, 2.205)
C2: at (0.626, -1.216, 1.469)
C3: at (1.434, -2.320, 0.814)
C4: at (2.826, -1.852, 0.467)
Cl5: at (2.769, -0.677, -0.886)
N6: at (-0.751, -1.320, 1.254)
C7: at (-1.379, -0.452, 0.567)
C8: at (-0.820, 0.726, -0.144)
C9: at (-1.228, 0.922, -1.628)
C10: at (-1.327, 2.437, -1.352)
C11: at (-1.473, 2.102, 0.146)
H12: at (0.914, -2.704, -0.061)
H13: at (1.500, -3.135, 1.539)
H14: at (3.454, -2.672, 0.136)
H15: at (3.284, -1.339, 1.305)
H16: at (-2.458, -0.589, 0.483)
H17: at (0.261, 0.783, -0.029)
H18: at (-2.211, 0.491, -1.817)
H19: at (-0.530, 0.571, -2.383)
H20: at (-2.130, 2.991, -1.833)
H21: at (-0.380, 2.935, -1.552)
H22: at (-0.981, 2.735, 0.879)
H23: at (-2.521, 1.978, 0.421)

1.995 eV higher:
O1: at (1.213, -0.437, 2.207)
C2: at (0.607, -1.252, 1.394)
C3: at (1.428, -2.320, 0.816)
C4: at (2.763, -1.798, 0.441)
Cl5: at (2.845, -0.742, -0.900)
N6: at (-0.812, -1.306, 1.226)
C7: at (-1.466, -0.421, 0.562)
C8: at (-0.713, 0.743, -0.080)
C9: at (-1.221, 0.902, -1.612)
C10: at (-1.348, 2.407, -1.293)
C11: at (-1.417, 2.157, 0.176)
H12: at (0.978, -2.683, -0.173)
H13: at (1.468, -3.152, 1.444)
H14: at (3.532, -2.673, 0.120)
H15: at (3.319, -1.389, 1.321)
H16: at (-2.546, -0.577, 0.482)
H17: at (0.306, 0.767, -0.092)
H18: at (-2.229, 0.568, -1.881)
H19: at (-0.535, 0.615, -2.418)
H20: at (-2.109, 2.993, -1.877)
H21: at (-0.428, 2.984, -1.490)
H22: at (-1.014, 2.689, 0.882)
H23: at (-2.534, 1.996, 0.434)

**C/N=C(\C[N+](=O)[O-])C1CC1**

Relaxed:
C1: at (-2.452, -0.383, -0.227)
N2: at (-1.252, 0.349, 0.118)
C3: at (-0.097, -0.180, 0.119)
C4: at (0.212, -1.638, -0.180)
N5: at (0.721, -1.747, -1.581)
O6: at (1.931, -1.708, -1.746)
O7: at (-0.115, -1.830, -2.467)
C8: at (1.092, 0.644, 0.458)
C9: at (0.972, 1.626, 1.605)
C10: at (1.044, 2.128, 0.204)
H11: at (-3.001, 0.204, -0.960)
H12: at (-3.079, -0.457, 0.661)
H13: at (-2.293, -1.378, -0.645)
H14: at (-0.660, -2.277, -0.120)
H15: at (1.009, -1.994, 0.464)
H16: at (2.045, 0.153, 0.328)
H17: at (1.831, 1.747, 2.245)
H18: at (0.006, 1.654, 2.086)
H19: at (0.128, 2.491, -0.234)
H20: at (1.959, 2.595, -0.127)

7.608 eV higher:
C1: at (-2.634, -0.492, -0.272)
N2: at (-1.157, 0.323, 0.173)
C3: at (-0.126, -0.238, 0.146)
C4: at (0.144, -1.700, -0.183)
N5: at (0.582, -1.631, -1.369)
O6: at (1.978, -1.548, -1.713)
O7: at (-0.007, -1.760, -2.514)
C8: at (1.041, 0.692, 0.403)
C9: at (0.910, 1.627, 1.578)
C10: at (1.042, 2.118, -0.021)
H11: at (-3.017, 0.256, -0.905)
H12: at (-3.044, -0.536, 0.491)
H13: at (-2.231, -1.381, -0.511)
H14: at (-0.760, -2.277, -0.114)
H15: at (1.158, -1.949, 0.339)
H16: at (2.227, 0.245, 0.146)
H17: at (1.675, 1.680, 2.285)
H18: at (0.083, 1.649, 2.133)
H19: at (0.078, 2.385, -0.194)
H20: at (1.999, 2.794, -0.085)

**N#CCC(=O)C(=O)C#N**

Relaxed:
N1: at (-3.228, 0.632, -1.176)
C2: at (-2.086, 0.473, -1.106)
C3: at (-0.643, 0.278, -1.040)
C4: at (-0.174, -0.043, 0.363)
O5: at (-0.870, -0.123, 1.337)
C6: at (1.336, -0.274, 0.478)
O7: at (2.069, -0.218, -0.474)
C8: at (1.822, -0.567, 1.831)
N9: at (2.236, -0.801, 2.886)
H10: at (-0.338, -0.528, -1.709)
H11: at (-0.124, 1.171, -1.389)

0.533 eV higher:
N1: at (-3.228, 0.632, -1.176)
C2: at (-2.086, 0.473, -1.106)
C3: at (-0.607, 0.182, -1.120)
C4: at (-0.174, -0.043, 0.363)
O5: at (-0.870, -0.123, 1.337)
C6: at (1.336, -0.274, 0.478)
O7: at (2.069, -0.218, -0.474)
C8: at (1.822, -0.567, 1.831)
N9: at (2.236, -0.801, 2.886)
H10: at (-0.338, -0.528, -1.709)
H11: at (-0.124, 1.171, -1.389)